Isomers of C8H12N2O2, calculated (isolated molecules, 298.15 K, machine-learned potential, ±0.2 kcal/mol)

isomer: enthalpy above the lowest of these (kcal/mol)
CN(C)[C@H]1C=C[C@@H]([N+](=O)[O-])C=C1: 0.0
CN(C)[C@H]1C=C[C@H]([N+](=O)[O-])C=C1: 0.3